Calculated reaction enthalpies from bond strengths (gas phase, 298.15 K, bond dissociation enthalpies in kJ/mol, ±2 kJ/mol)

C=CCCC(C=C)C(C)C + ClCl -> C=CCCC(Cl)C=C + CC(C)Cl; broken C-C in C=CCCC(C=C)C(C)C 303.0, Cl-Cl in ClCl 242.0; formed C-Cl in C=CCCC(Cl)C=C 300.5, C-Cl in CC(C)Cl 356.8; ΔH 545.0 - 657.3 = -112.3 kJ/mol

CC(=O)NCC#CCc1ccccc1 + Br -> BrCC#CCc1ccccc1 + CC(N)=O; broken C-N in CC(=O)NCC#CCc1ccccc1 344.3, Br-H in Br 364.7; formed C-Br in BrCC#CCc1ccccc1 236.7, N-H in CC(N)=O 466.9; ΔH 709.0 - 703.6 = 5.4 kJ/mol

CC(=O)OOC(=O)Cc1ccc(C#N)cc1 + Cl -> CC(=O)OCl + N#Cc1ccc(CC(=O)O)cc1; broken O-O in CC(=O)OOC(=O)Cc1ccc(C#N)cc1 149.5, Cl-H in Cl 431.1; formed O-Cl in CC(=O)OCl 196.7, O-H in N#Cc1ccc(CC(=O)O)cc1 459.1; ΔH 580.6 - 655.8 = -75.2 kJ/mol

NC(S)C(=O)OCS + OO -> NC(O)S + O=C(O)OCS; broken C-C in NC(S)C(=O)OCS 345.8, O-O in OO 209.5; formed C-O in NC(O)S 377.9, C-O in O=C(O)OCS 470.2; ΔH 555.3 - 848.1 = -292.8 kJ/mol

CCCOC(=O)C(N)C(=O)OC + N -> CCCOC(=O)C(N)N + COC=O; broken C-C in CCCOC(=O)C(N)C(=O)OC 301.8, N-H in N 448.6; formed C-N in CCCOC(=O)C(N)N 290.4, C-H in COC=O 415.9; ΔH 750.4 - 706.3 = 44.1 kJ/mol